Proton affinities, computed (gas phase, 298.15 K, from a machine-learned potential, ±2 kJ/mol)

CC#CCC(CN)C1CC1:

| ion formed | atom | proton affinity (kJ/mol) |
| --- | --- | --- |
| CC#CCC(C[NH3+])C1CC1 | N | 962 |

O=CC(O)C(O)C(=O)O:

| ion formed | atom | proton affinity (kJ/mol) |
| --- | --- | --- |
| O=CC(O)C(O)C(O)=[OH+] | O | 812 |
| O=CC([OH2+])C(O)C(=O)O | O | 801 |
| O=CC(O)C([OH2+])C(=O)O | O | 792 |
| O=C(O)C(O)C(O)C=[OH+] | O | 790 |
| O=CC(O)C(O)C(=O)[OH2+] | O | 732 |